Computed positions (Å), relaxed positions (Å), forces (meV/Å, ±9) and work on the way back, half of force times distance (meV), a distorted molecule. Atoms in the order of the SMILES, hydrogens last

CC(C)C/N=C\S

atom x y z x0 y0 z0 Fx Fy Fz work
C1 -1.623 -0.187 -1.234 -1.619 -0.227 -1.077 2615 4049 9431 665
C2 -0.132 -0.637 -0.952 -0.166 -0.632 -0.884 -4029 4429 1208 121
C3 -0.091 -2.012 -0.843 -0.032 -2.137 -0.701 5104 -3415 9366 1029
C4 0.364 0.153 0.258 0.441 0.091 0.309 3535 -1852 356 203
N5 0.409 1.596 0.044 0.467 1.530 0.101 553 71 1371 53
C6 0.915 2.268 1.017 0.910 2.254 1.037 -393 -934 -118 6
S7 1.497 1.606 2.590 1.498 1.643 2.597 60 1206 -243 21
H8 -1.999 -0.721 -1.899 -2.040 -0.698 -1.965 -3281 -3928 -6618 240
H9 -2.301 -0.575 -0.240 -2.216 -0.542 -0.217 1818 1367 -2293 73
H10 -1.632 0.941 -1.280 -1.712 0.852 -1.180 -529 -1453 -362 68
H11 0.380 -0.292 -1.759 0.403 -0.328 -1.766 1797 923 -2456 13
H12 -0.453 -2.490 0.210 -0.583 -2.466 0.182 -382 1620 -1972 72
H13 1.004 -2.342 -0.469 1.009 -2.435 -0.576 -1469 628 -1578 52
H14 -0.373 -2.699 -1.457 -0.436 -2.671 -1.560 -1904 -3346 -4609 250
H15 1.584 -0.260 0.455 1.463 -0.266 0.484 -3154 1148 -375 182
H16 -0.172 -0.178 1.169 -0.139 -0.144 1.212 51 473 -303 2
H17 1.032 3.339 1.016 0.953 3.330 0.918 -191 195 -520 32
H18 1.792 2.879 3.059 1.803 2.848 3.085 -200 -1180 -284 13

Sum of the work: 3096 meV. Energy above the relaxed shape: 3237 meV